**Tautomeric equilibria, calculated (gas phase, 298.15 K, from a machine-learned potential, ±2 kJ/mol)**

tautomer A,tautomer B,ΔH (A to B) (kJ/mol),ΔG (A to B) (kJ/mol)
NC(=O)c1ccc2c(Cl)c[nH]c2c1,N=C(O)c1ccc2c(Cl)c[nH]c2c1,48.1,49.3
NC(=O)c1ccc2c(Cl)c[nH]c2c1,N=C(O)C1C=CC2=C(Cl)C=NC2=C1,185.5,185.5
NC(=O)c1ccc2c(Cl)c[nH]c2c1,NC(O)=c1ccc2c(c1)N=CC=2Cl,143.8,142.4
NC(=O)c1ccc2c(Cl)c[nH]c2c1,NC(=O)C1C=CC2=C(Cl)C=NC2=C1,133.9,132.2
NC(=O)c1ccc2c(O)c[nH]c2c1,NC(=O)c1ccc2c(c1)NCC2=O,-8.9,-4.6
NC(=O)c1ccc2c(O)c[nH]c2c1,N=C(O)C1C=C2N=CC(=O)C2=CC1,171.4,176.1
NC(=O)c1ccc2c(O)c[nH]c2c1,N=C(O)c1ccc2c(c1)NCC2=O,39.6,45.1
NC(=O)c1ccc2c(O)c[nH]c2c1,NC(=O)C1C=CC2=C(C1)N=CC2=O,147.5,150.8
NC(=O)c1ccc2c([N+](=O)[O-])c[nH]c2c1,N=C(O)c1ccc2c(c1)N=CC2[N+](=O)[O-],117.3,117.1
NC(=O)c1ccc2c([N+](=O)[O-])c[nH]c2c1,N=C(O)c1ccc2c([N+](=O)[O-])c[nH]c2c1,48.8,50.0
NC(=O)c1ccc2c([N+](=O)[O-])c[nH]c2c1,NC(=O)c1ccc2c(c1)N=CC2=[N+]([O-])O,71.7,70.8
NC(=O)c1ccc2c([N+](=O)[O-])c[nH]c2c1,NC(=O)C1C=CC2=C([N+](=O)[O-])C=NC2=C1,147.2,144.9
NCc1c[nH]c2cc(C(=O)O)ccc12,NCC1=c2ccc(=C(O)O)cc2N=C1,179.9,179.0
NCc1c[nH]c2cc(C(=O)O)ccc12,NCC1=C2C=CC(C(=O)O)C=C2N=C1,151.2,150.4
NCc1c[nH]c2cc(C(=O)O)ccc12,NCC1C=Nc2cc(C(=O)O)ccc21,44.6,46.3
NCc1c[nH]c2cc(C(N)=O)ccc12,NCC1C=Nc2cc(C(N)=O)ccc21,43.2,44.9
NCc1c[nH]c2cc(C(N)=O)ccc12,N=C(O)C1C=CC2=C(CN)C=NC2=C1,191.1,190.9
NCc1c[nH]c2cc(C(N)=O)ccc12,N=C(O)c1ccc2c(CN)c[nH]c2c1,47.0,48.7
NCc1c[nH]c2cc(C(N)=O)ccc12,NCC1=C2C=CC(C(N)=O)C=C2N=C1,137.5,136.2
NCc1c[nH]c2cc(C=O)ccc12,NCC1C=Nc2cc(C=O)ccc21,46.5,47.4
NCc1c[nH]c2cc(C=O)ccc12,NCC1=c2ccc(=CO)cc2N=C1,127.4,127.4
NCc1c[nH]c2cc(C=O)ccc12,NCC1=C2C=CC(C=O)C=C2N=C1,153.6,150.7